**Conformers (computed, gas phase, atoms numbered as in the SMILES, hydrogens last, from a machine-learned potential, ±0.1 kcal/mol)**

C=CN(C(=O)N1C[C@H](Br)C[C@H]1[Si](C)(C)CF)c1cnc[nH]1

conformer	shape	ΔE (kcal/mol)
1	C1-C2-N3-C4 167°; C2-N3-C4-O5 -10°; N3-C4-N6-C7 -32°; C10-C11-Si12-C13 -132°; C11-Si12-C15-F16 -56°	0.00
2	C1-C2-N3-C4 166°; C2-N3-C4-O5 -10°; N3-C4-N6-C7 -36°; C10-C11-Si12-C13 -161°; C11-Si12-C15-F16 78°	1.33
3	C1-C2-N3-C4 163°; C2-N3-C4-O5 -11°; N3-C4-N6-C7 -22°; C10-C11-Si12-C13 -34°; C11-Si12-C15-F16 149°	2.77
4	C1-C2-N3-C4 163°; C2-N3-C4-O5 -11°; N3-C4-N6-C7 -25°; C10-C11-Si12-C13 100°; C11-Si12-C15-F16 64°	3.33

C=CN(C(=O)N1C[C@H](Br)C[C@@H]1[Si](C)(C)CF)c1cnc[nH]1

conformer	shape	ΔE (kcal/mol)
1	C1-C2-N3-C4 166°; C2-N3-C4-O5 -10°; N3-C4-N6-C7 -16°; C10-C11-Si12-C13 46°; C11-Si12-C15-F16 -129°	0.00
2	C1-C2-N3-C4 -157°; C2-N3-C4-O5 -149°; N3-C4-N6-C7 33°; C10-C11-Si12-C13 17°; C11-Si12-C15-F16 55°; hydrogen bond N21-H···O5 2.04 Å	1.42
3	C1-C2-N3-C4 -156°; C2-N3-C4-O5 -152°; N3-C4-N6-C7 36°; C10-C11-Si12-C13 -82°; C11-Si12-C15-F16 -162°; hydrogen bond N21-H···O5 2.03 Å	1.90
4	C1-C2-N3-C4 0°; C2-N3-C4-O5 -124°; N3-C4-N6-C7 -171°; C10-C11-Si12-C13 146°; C11-Si12-C15-F16 55°; hydrogen bond N21-H···O5 1.97 Å	2.93
5	C1-C2-N3-C4 -157°; C2-N3-C4-O5 -150°; N3-C4-N6-C7 43°; C10-C11-Si12-C13 125°; C11-Si12-C15-F16 177°; hydrogen bond N21-H···O5 2.04 Å	4.10

C=CN(C(=O)Nc1cc(S(C)(=O)=O)sn1)C1CCCC1

conformer	shape	ΔE (kcal/mol)
1	C1-C2-N3-C4 -178°; C2-N3-C4-O5 -156°; N3-C4-N6-C7 -178°; C4-N6-C7-C8 24°; C8-C9-S10-C11 -82°	0.00
2	C1-C2-N3-C4 -167°; C2-N3-C4-O5 -163°; N3-C4-N6-C7 -177°; C4-N6-C7-C8 18°; C8-C9-S10-C11 -81°	0.14
3	C1-C2-N3-C4 164°; C2-N3-C4-O5 166°; N3-C4-N6-C7 179°; C4-N6-C7-C8 -20°; C8-C9-S10-C11 83°	0.26
4	C1-C2-N3-C4 -170°; C2-N3-C4-O5 -9°; N3-C4-N6-C7 176°; C4-N6-C7-C8 7°; C8-C9-S10-C11 -81°	0.38
5	C1-C2-N3-C4 171°; C2-N3-C4-O5 16°; N3-C4-N6-C7 -179°; C4-N6-C7-C8 20°; C8-C9-S10-C11 -81°	0.93